Enthalpies of homolysis of N#CC1CN(CO)CCO1, computed (isolated molecules, 298.15 K, ±2 kJ/mol)

| bond | radicals formed | enthalpy of homolysis (kJ/mol) |
| --- | --- | --- |
| C-C | [C]#N + OCN1C[CH]OCC1 | 481.3 |
| O-H | N#CC1CN(C[O])CCO1 + [H] | 440.8 |
| C-H | N#CC1CN(CO)C[CH]O1 + [H] | 413.2 |
| C-H | N#CC1CN([CH]O)CCO1 + [H] | 395.8 |
| C-H | N#CC1[CH]N(CO)CCO1 + [H] | 392.0 |
| C-H | N#CC1CN(CO)[CH]CO1 + [H] | 390.3 |
| C-O | [CH2]N1CCOC(C#N)C1 + [OH] | 382.1 |
| C-H | N#C[C]1CN(CO)CCO1 + [H] | 373.6 |
| C-N | N#CC1C[N]CCO1 + [CH2]O | 349.6 |